# Spiral of single atoms of N, N28, calculated

Start (Å):
N -1.46 -0.06 0.02
N -1.06 -1.46 -0.04
N -0.02 -2.16 0.02
N 1.43 -1.88 0.02
N 2.54 -0.90 0.13
N 2.84 0.51 0.09
N 2.50 2.00 -0.03
N 1.45 3.01 0.08
N -0.01 3.48 0.03
N -1.36 3.47 0.06
N -2.77 2.87 -0.00
N -3.76 1.69 0.08
N -4.12 0.23 0.07
N -4.29 -1.15 -0.07
N -3.72 -2.64 0.09
N -2.94 -3.75 -0.03
N -1.53 -4.43 -0.00
N -0.17 -4.85 -0.03
N 1.30 -4.93 0.05
N 2.72 -4.51 -0.03
N 3.85 -3.66 -0.05
N 4.83 -2.61 0.01
N 5.47 -1.31 -0.01
N 5.66 0.24 -0.15
N 5.63 1.66 0.02
N 5.06 3.07 -0.02
N 4.26 4.22 0.07
N 3.22 5.36 0.00

Relaxed: 2 N6, 2 N3 and 5 N2 (nitrogen)
Energy released: 58.9 eV, ±2%

Relaxed positions (Å):
N -0.56 -0.51 -1.40
N 0.05 -0.64 -0.45
N 0.57 -0.80 0.67
N 2.00 -0.68 0.49
N 2.54 -0.76 1.60
N 3.19 -0.82 2.54
N 1.74 2.17 2.00
N 2.66 2.75 2.06
N -1.04 3.68 1.85
N -1.29 2.96 1.02
N -1.42 2.20 0.03
N -2.56 1.35 0.28
N -3.10 1.10 -0.82
N -3.66 0.75 -1.74
N -3.30 -1.92 -0.07
N -3.32 -3.01 -0.16
N -0.10 -3.62 -0.71
N -0.06 -4.77 -0.43
N -0.03 -5.91 -0.16
N 3.91 -5.20 -1.77
N 2.86 -4.97 -1.54
N 4.79 -2.96 0.71
N 5.69 -2.43 0.36
N 4.81 0.82 0.00
N 5.25 0.99 -0.99
N 3.07 3.62 -1.29
N 1.97 3.93 -1.00
N 0.87 4.23 -0.71

Heated to 2200 K, 1.5 ps at each temperature: 2 N3 and 11 N2